Proton affinities of O=C(O)CC(=O)Oc1ccc(C(F)(F)F)cc1 (calculated, gas phase, 298.15 K, ±0.6 kcal/mol)

ion formed: atom; proton affinity (kcal/mol)
O=C(O)CC(=[OH+])Oc1ccc(C(F)(F)F)cc1: O; 201.0